# Enthalpies of homolysis, calculated (gas phase, 298.15 K, ±2 kJ/mol)

## Fc1cccc2cc(-c3ccccc3)[nH]c12

bond  radicals formed                                       enthalpy of homolysis (kJ/mol)
N-H   Fc1cccc2c1[N]C(c1ccccc1)=C2 + hydrogen atom ([H])     384
C-H   Fc1cccc2cc(-c3c[c]ccc3)[nH]c12 + hydrogen atom ([H])  472
C-H   Fc1cccc2cc(-c3[c]cccc3)[nH]c12 + hydrogen atom ([H])  473
C-H   Fc1cccc2cc(-c3cc[c]cc3)[nH]c12 + hydrogen atom ([H])  473
C-H   Fc1c[c]cc2cc(-c3ccccc3)[nH]c12 + hydrogen atom ([H])  474
C-H   Fc1cc[c]c2cc(-c3ccccc3)[nH]c12 + hydrogen atom ([H])  477
C-H   Fc1[c]ccc2cc(-c3ccccc3)[nH]c12 + hydrogen atom ([H])  483
C-H   Fc1cccc2[c]c(-c3ccccc3)[nH]c12 + hydrogen atom ([H])  502
C-F   fluorine atom ([F]) + [c]1cccc2cc(-c3ccccc3)[nH]c12   528
C-C   Fc1cccc2c[c][nH]c12 + phenyl radical ([c]1ccccc1)     529

## Fc1cccc2cc(Br)[nH]c12

bond  radicals formed                                enthalpy of homolysis (kJ/mol)
C-Br  Fc1cccc2c[c][nH]c12 + bromine atom ([Br])      362
N-H   Fc1cccc2c1[N]C(Br)=C2 + hydrogen atom ([H])    382
C-H   Fc1c[c]cc2cc(Br)[nH]c12 + hydrogen atom ([H])  474
C-H   Fc1cc[c]c2cc(Br)[nH]c12 + hydrogen atom ([H])  478
C-H   Fc1[c]ccc2cc(Br)[nH]c12 + hydrogen atom ([H])  483
C-H   Fc1cccc2[c]c(Br)[nH]c12 + hydrogen atom ([H])  507
C-F   fluorine atom ([F]) + Brc1cc2ccc[c]c2[nH]1     527

## Fc1cccc2cc(C3CC3)[nH]c12

bond  radicals formed                                    enthalpy of homolysis (kJ/mol)
N-H   Fc1cccc2c1[N]C(C1CC1)=C2 + hydrogen atom ([H])     379
C-H   Fc1cccc2cc([C]3CC3)[nH]c12 + hydrogen atom ([H])   401
C-H   Fc1cccc2cc(C3[CH]C3)[nH]c12 + hydrogen atom ([H])  455
C-H   Fc1c[c]cc2cc(C3CC3)[nH]c12 + hydrogen atom ([H])   474
C-H   Fc1cc[c]c2cc(C3CC3)[nH]c12 + hydrogen atom ([H])   477
C-H   Fc1[c]ccc2cc(C3CC3)[nH]c12 + hydrogen atom ([H])   483
C-H   Fc1cccc2[c]c(C3CC3)[nH]c12 + hydrogen atom ([H])   502
C-C   Fc1cccc2c[c][nH]c12 + [CH]1CC1                     505
C-F   fluorine atom ([F]) + [c]1cccc2cc(C3CC3)[nH]c12    528